**Electron affinities of radicals (calculated, isolated molecules, 298.15 K, from a machine-learned potential, ±0.4 kcal/mol)**

radical: anion | electron affinity (kcal/mol)
[NH]CC1=CCCC1: [NH-]CC1=CCCC1 | 19.5
[NH]C1=CCCC1: [NH-]C1=CCCC1 | 23.9
[NH]C1CCC=C1c1cccs1: [NH-]C1CCC=C1c1cccs1 | 28.7